Calculated conformers (gas phase, atoms numbered as in the SMILES, hydrogens last, from a machine-learned potential, ±0.1 kcal/mol)

**CCOC(=O)[C@H](O)NC(C)=O**

conformer	shape	energy above the lowest (kcal/mol)
1	C1-C2-O3-C4 -180°; C2-O3-C4-O5 -3°; O3-C4-C6-O7 -63°; C4-C6-O7-H18 179°; C4-C6-N8-C9 179°; hydrogen bond O7-H···O11 2.15 Å	0.00
2	C1-C2-O3-C4 -81°; C2-O3-C4-O5 -4°; O3-C4-C6-O7 -64°; C4-C6-O7-H18 178°; C4-C6-N8-C9 178°; hydrogen bond O7-H···O11 2.14 Å	0.05

**CCOC(=O)[C@H](O)S**

conformer	shape	energy above the lowest (kcal/mol)
1	C1-C2-O3-C4 178°; C2-O3-C4-O5 3°; O3-C4-C6-O7 -151°; C4-C6-O7-H15 -30°; C4-C6-S8-H16 55°; hydrogen bond O7-H···O5 2.17 Å	0.00
2	C1-C2-O3-C4 -84°; C2-O3-C4-O5 3°; O3-C4-C6-O7 -151°; C4-C6-O7-H15 -31°; C4-C6-S8-H16 54°; hydrogen bond O7-H···O5 2.18 Å	0.19
3	C1-C2-O3-C4 81°; C2-O3-C4-O5 4°; O3-C4-C6-O7 -166°; C4-C6-O7-H15 -21°; C4-C6-S8-H16 -62°; hydrogen bond O7-H···O5 2.09 Å	0.67
4	C1-C2-O3-C4 179°; C2-O3-C4-O5 1°; O3-C4-C6-O7 -163°; C4-C6-O7-H15 -29°; C4-C6-S8-H16 177°; hydrogen bond O7-H···O5 2.15 Å	0.77
5	C1-C2-O3-C4 -83°; C2-O3-C4-O5 0°; O3-C4-C6-O7 -164°; C4-C6-O7-H15 -28°; C4-C6-S8-H16 176°; hydrogen bond O7-H···O5 2.14 Å	0.92

**CCOC(=O)[C@H](O)S(C)(=O)=O**

conformer	shape	energy above the lowest (kcal/mol)
1	C1-C2-O3-C4 82°; C2-O3-C4-O5 8°; O3-C4-C6-O7 -172°; C4-C6-O7-H18 -14°; C4-C6-S8-C9 161°; hydrogen bond O7-H···O5 2.03 Å	0.00
2	C1-C2-O3-C4 179°; C2-O3-C4-O5 5°; O3-C4-C6-O7 -173°; C4-C6-O7-H18 -15°; C4-C6-S8-C9 163°; hydrogen bond O7-H···O5 2.03 Å	0.19
3	C1-C2-O3-C4 -83°; C2-O3-C4-O5 4°; O3-C4-C6-O7 -173°; C4-C6-O7-H18 -15°; C4-C6-S8-C9 163°; hydrogen bond O7-H···O5 2.03 Å	0.52
4	C1-C2-O3-C4 178°; C2-O3-C4-O5 6°; O3-C4-C6-O7 -153°; C4-C6-O7-H18 -19°; C4-C6-S8-C9 77°; hydrogen bond O7-H···O5 2.12 Å	1.28
5	C1-C2-O3-C4 177°; C2-O3-C4-O5 3°; O3-C4-C6-O7 -140°; C4-C6-O7-H18 -174°; C4-C6-S8-C9 58°	2.20

**CN(C)[C@H](O)C(=O)OCC(=O)O**

conformer	shape	energy above the lowest (kcal/mol)
1	C1-N2-C4-O5 -78°; N2-C4-O5-H20 -96°; N2-C4-C6-O7 103°; C4-C6-O8-C9 151°; C6-O8-C9-C10 -95°; hydrogen bond O5-H···O7 2.21 Å; hydrogen bond O12-H···N2 1.99 Å	0.00
2	C1-N2-C4-O5 -164°; N2-C4-O5-H20 -102°; N2-C4-C6-O7 97°; C4-C6-O8-C9 175°; C6-O8-C9-C10 -76°; hydrogen bond O5-H···O7 2.13 Å	1.33
3	C1-N2-C4-O5 -63°; N2-C4-O5-H20 -65°; N2-C4-C6-O7 77°; C4-C6-O8-C9 -177°; C6-O8-C9-C10 -74°	1.82
4	C1-N2-C4-O5 -163°; N2-C4-O5-H20 -104°; N2-C4-C6-O7 97°; C4-C6-O8-C9 179°; C6-O8-C9-C10 -74°; hydrogen bond O5-H···O7 2.12 Å	2.79